Proton affinities (computed, gas phase, 298.15 K, from a machine-learned potential, ±0.02 eV)

c1cnc2ccc3ncncc3c2c1:

ion formed: atom | proton affinity (eV)
c1c[nH+]c2ccc3ncncc3c2c1: N | 9.613
c1cnc2ccc3[nH+]cncc3c2c1: N | 9.539
c1cnc2ccc3nc[nH+]cc3c2c1: N | 9.533

COC(=O)CNC(=O)C(CC(C)C)[N+](=O)[O-]:

COC(=O)CNC(=[OH+])C(CC(C)C)[N+](=O)[O-]: O | 9.076

O=CC1C=CC2=CC=CC21:

[OH+]=CC1C=CC2=CC=CC21: O | 8.527

C=Cc1c[nH]c(C(F)(F)F)n1:

C=Cc1c[nH]c(C(F)(F)F)[nH+]1: N | 9.374